# Bond dissociation enthalpies of Oc1ccncc1F (computed, isolated molecules, 298.15 K, ±1.9 kJ/mol)

bond: radicals formed | bond dissociation enthalpy (kJ/mol)
C-F: Oc1[c]cncc1 + fluorine atom, [F] | 523.4
C-H: Oc1[c]cncc1F + hydrogen atom, [H] | 481.8
C-O: hydroxyl radical, [OH] + Fc1[c]ccnc1 | 477.3
C-H: Oc1c[c]ncc1F + hydrogen atom, [H] | 453.6
C-H: Oc1ccn[c]c1F + hydrogen atom, [H] | 452.0
O-H: [O]c1ccncc1F + hydrogen atom, [H] | 395.8